Bond lengths and angles, computed (gas phase, atoms numbered as in the SMILES, hydrogens last)

CC(C)N1CCCC1=O:

bond: length (Å)
C1-C2: 1.524
C2-C3: 1.521
C2-N4: 1.454
N4-C5: 1.452
C5-C6: 1.532
C6-C7: 1.526
C7-C8: 1.518
C8=O9: 1.216
C8-N4: 1.365

angle: value (degrees)
C1-C2-C3: 111.9
C1-C2-N4: 111.1
C3-C2-N4: 111.0
C2-N4-C5: 123.7
C2-N4-C8: 121.3
C5-N4-C8: 113.0
N4-C5-C6: 102.7
C5-C6-C7: 103.5
C6-C7-C8: 104.0
C7-C8-O9: 126.7
C7-C8-N4: 107.7
O9-C8-N4: 125.6

C[C@@H]1CC(=O)N(C(C)(C)C)C1:

bond: length (Å)
C1-C2: 1.516
C2-C3: 1.523
C3-C4: 1.517
C4=O5: 1.217
C4-N6: 1.370
N6-C7: 1.478
C7-C8: 1.525
C7-C9: 1.528
C7-C10: 1.527
N6-C11: 1.459
C11-C2: 1.529

angle: value (degrees)
C1-C2-C3: 115.1
C1-C2-C11: 113.5
C3-C2-C11: 102.4
C2-C3-C4: 104.6
C3-C4-O5: 125.5
C3-C4-N6: 108.1
O5-C4-N6: 126.4
C4-N6-C7: 122.2
C4-N6-C11: 111.2
C7-N6-C11: 122.7
N6-C7-C8: 109.3
N6-C7-C9: 109.3
N6-C7-C10: 109.6
C8-C7-C9: 109.6

C[C@@H]1CC(=O)N(C(F)(F)F)C1:

bond: length (Å)
C1-C2: 1.516
C2-C3: 1.526
C3-C4: 1.515
C4=O5: 1.202
C4-N6: 1.398
N6-C7: 1.409
C7-F8: 1.336
C7-F9: 1.340
C7-F10: 1.321
N6-C11: 1.462
C11-C2: 1.530

angle: value (degrees)
C1-C2-C3: 114.9
C1-C2-C11: 113.2
C3-C2-C11: 102.9
C2-C3-C4: 105.0
C3-C4-O5: 127.9
C3-C4-N6: 106.5
O5-C4-N6: 125.5
C4-N6-C7: 121.0
C4-N6-C11: 112.0
C7-N6-C11: 121.1
N6-C7-F8: 109.3
N6-C7-F9: 112.6
N6-C7-F10: 111.9
F8-C7-F9: 106.8

C[C@@H]1CC(=O)N(O)C1:

bond: length (Å)
C1-C2: 1.517
C2-C3: 1.537
C3-C4: 1.510
C4=O5: 1.219
C4-N6: 1.357
N6-O7: 1.390
N6-C8: 1.443
C8-C2: 1.537

angle: value (degrees)
C1-C2-C3: 114.3
C1-C2-C8: 113.2
C3-C2-C8: 103.7
C2-C3-C4: 104.4
C3-C4-O5: 130.4
C3-C4-N6: 106.8
O5-C4-N6: 122.7
C4-N6-O7: 116.6
C4-N6-C8: 113.5
O7-N6-C8: 118.4
N6-C8-C2: 100.6

C[C@@H]1CC(=O)N([N+](=O)[O-])C1:

bond: length (Å)
C1-C2: 1.516
C2-C3: 1.527
C3-C4: 1.515
C4=O5: 1.195
C4-N6: 1.418
N6-N7: 1.396
N7=O8: 1.221
N7-O9: 1.208
N6-C10: 1.459
C10-C2: 1.529

angle: value (degrees)
C1-C2-C3: 114.6
C1-C2-C10: 113.1
C3-C2-C10: 102.9
C2-C3-C4: 105.6
C3-C4-O5: 128.2
C3-C4-N6: 104.8
O5-C4-N6: 127.0
C4-N6-N7: 122.7
C4-N6-C10: 112.9
N7-N6-C10: 118.5
N6-N7-O8: 115.0
N6-N7-O9: 117.5
O8-N7-O9: 127.5
N6-C10-C2: 101.5

CC[C@@H]1CC(=O)N(C(F)(F)F)C1:

bond: length (Å)
C1-C2: 1.522
C2-C3: 1.519
C3-C4: 1.527
C4-C5: 1.515
C5=O6: 1.203
C5-N7: 1.397
N7-C8: 1.409
C8-F9: 1.321
C8-F10: 1.339
C8-F11: 1.336
N7-C12: 1.462
C12-C3: 1.530

angle: value (degrees)
C1-C2-C3: 112.5
C2-C3-C4: 115.0
C2-C3-C12: 113.1
C4-C3-C12: 103.1
C3-C4-C5: 105.1
C4-C5-O6: 127.8
C4-C5-N7: 106.7
O6-C5-N7: 125.5
C5-N7-C8: 121.1
C5-N7-C12: 112.0
C8-N7-C12: 121.2
N7-C8-F9: 111.9
N7-C8-F10: 112.7
N7-C8-F11: 109.3